Geometry, computed (gas phase, Å, at the energy minimum):

16
C7H7ClO
C -2.3693 -0.8892 2.6619
C -0.6840 -0.2224 0.9730
C -0.2823 -0.2133 -0.3150
H -0.0665 0.2502 1.7273
H -2.5339 -1.3088 0.6485
H 0.8033 -0.0054 -2.8313
C 0.9464 0.4045 -0.7467
C 1.3712 0.4392 -2.0240
Cl -1.5354 -0.2059 4.0045
H -3.2979 -1.3656 2.9301
H 3.1798 1.5352 -1.5165
H -0.8980 -0.6858 -1.0726
H 1.5612 0.8695 0.0187
C 2.6354 1.0882 -2.3684
O 3.0848 1.1492 -3.4927
C -1.9146 -0.8395 1.4032

Structure: O=C/C=C/C=C/C=C\Cl

16
C7H7ClO
C 0.9199 -0.1014 -0.4815
C -1.7806 -0.1301 0.9180
H -1.4633 1.9994 0.8414
H 0.4954 -1.0844 -0.3085
H 0.6402 2.0198 -0.2474
H -1.3856 -1.1066 0.6732
H 2.6048 0.9095 -1.3023
C -2.9706 -0.1270 1.5331
H 2.2745 -2.1963 -1.2749
C 2.8075 -1.2559 -1.5080
C 2.1167 -0.0345 -1.0952
C -1.0207 1.0495 0.5737
Cl -3.7949 1.3036 2.0204
O 3.8835 -1.2746 -2.0655
H -3.5067 -1.0312 1.7715
C 0.1799 1.0601 -0.0482

Structure: O=C/C=C/C=C\C=C/Cl